# Bond lengths and angles (calculated, isolated molecules, atoms numbered as in the SMILES, hydrogens last)

## O=C([C@H]1CCCC[C@@H]1Cl)[C@@H]1OCCCCc2ncccc21

bond     length (Å)
O1=C2    1.213
C2-C3    1.515
C3-C4    1.536
C4-C5    1.524
C5-C6    1.525
C6-C7    1.524
C7-C8    1.521
C8-Cl9   1.806
C2-C10   1.537
C10-O11  1.405
O11-C12  1.425
C12-C13  1.517
C13-C14  1.525
C14-C15  1.536
C15-C16  1.507
C16:N17  1.343
N17:C18  1.331
C18:C19  1.387
C19:C20  1.384
C20:C21  1.396
C8-C3    1.528
C21-C10  1.529
C21:C16  1.406

angle       value (degrees)
O1-C2-C3    123.1
O1-C2-C10   118.5
C3-C2-C10   118.3
C2-C3-C4    112.0
C2-C3-C8    110.1
C4-C3-C8    111.6
C3-C4-C5    112.0
C4-C5-C6    110.5
C5-C6-C7    110.7
C6-C7-C8    112.7
C7-C8-Cl9   109.6
C7-C8-C3    113.4
Cl9-C8-C3   108.2
C2-C10-O11  108.4

## O=C([C@H]1CCCC[C@H]1Cl)[C@@H]1OCCCCc2ncccc21

bond     length (Å)
O1=C2    1.210
C2-C3    1.521
C3-C4    1.540
C4-C5    1.525
C5-C6    1.525
C6-C7    1.529
C7-C8    1.516
C8-Cl9   1.805
C2-C10   1.528
C10-O11  1.421
O11-C12  1.426
C12-C13  1.532
C13-C14  1.531
C14-C15  1.534
C15-C16  1.507
C16:N17  1.341
N17:C18  1.333
C18:C19  1.389
C19:C20  1.385
C20:C21  1.392
C8-C3    1.527
C21-C10  1.500
C21:C16  1.400

angle       value (degrees)
O1-C2-C3    122.7
O1-C2-C10   121.7
C3-C2-C10   115.5
C2-C3-C4    111.1
C2-C3-C8    111.9
C4-C3-C8    109.4
C3-C4-C5    113.0
C4-C5-C6    110.8
C5-C6-C7    111.2
C6-C7-C8    109.3
C7-C8-Cl9   110.4
C7-C8-C3    114.4
Cl9-C8-C3   109.6
C2-C10-O11  106.4

## O=C(/C=C(\S)c1ccccc1)Nc1ccccc1[N+](=O)[O-]

bond     length (Å)
O1=C2    1.226
C2-C3    1.466
C3=C4    1.354
C4-S5    1.742
C4-C6    1.482
C6:C7    1.397
C7:C8    1.390
C8:C9    1.390
C9:C10   1.391
C10:C11  1.389
C2-N12   1.379
N12-C13  1.385
C13:C14  1.405
C14:C15  1.383
C15:C16  1.393
C16:C17  1.380
C17:C18  1.393
C18-N19  1.464
N19=O20  1.235
N19-O21  1.218
C11:C6   1.397
C18:C13  1.413

angle       value (degrees)
O1-C2-C3    125.1
O1-C2-N12   123.3
C3-C2-N12   111.6
C2-C3-C4    126.7
C3-C4-S5    126.5
C3-C4-C6    119.5
S5-C4-C6    114.0
C4-C6-C7    120.8
C4-C6-C11   120.1
C7-C6-C11   119.1
C6-C7-C8    120.3
C7-C8-C9    120.3
C8-C9-C10   119.7
C9-C10-C11  120.1

## O=C(/C=C/[C@]12CC[C@@H]1CC2)[C@@]1([N+](=O)[O-])CS1

bond     length (Å)
O1=C2    1.212
C2-C3    1.466
C3=C4    1.341
C4-C5    1.490
C5-C6    1.587
C6-C7    1.586
C7-C8    1.557
C8-C9    1.555
C9-C10   1.589
C2-C11   1.525
C11-N12  1.501
N12=O13  1.215
N12-O14  1.221
C11-C15  1.479
C15-S16  1.811
C8-C5    1.513
S16-C11  1.778
C10-C5   1.568

angle      value (degrees)
O1-C2-C3   122.9
O1-C2-C11  118.8
C3-C2-C11  118.3
C2-C3-C4   123.1
C3-C4-C5   127.1
C4-C5-C6   105.7
C4-C5-C8   113.8
C4-C5-C10  111.0
C6-C5-C8   84.9
C6-C5-C10  142.9
C8-C5-C10  85.3
C5-C6-C7   86.6
C6-C7-C8   83.5
C7-C8-C9   156.5

## O=C(/C=N/O)[C@@H](OC(F)F)[C@@H]1CCCN1

bond     length (Å)
O1=C2    1.210
C2-C3    1.482
C3=N4    1.277
N4-O5    1.380
C2-C6    1.524
C6-O7    1.430
O7-C8    1.349
C8-F9    1.359
C8-F10   1.353
C6-C11   1.522
C11-C12  1.555
C12-C13  1.534
C13-C14  1.529
C14-N15  1.465
N15-C11  1.468

angle       value (degrees)
O1-C2-C3    119.6
O1-C2-C6    122.5
C3-C2-C6    117.9
C2-C3-N4    118.7
C3-N4-O5    111.3
C2-C6-O7    109.3
C2-C6-C11   110.6
O7-C6-C11   107.6
C6-O7-C8    115.2
O7-C8-F9    111.2
O7-C8-F10   111.9
F9-C8-F10   105.5
C6-C11-C12  114.0
C6-C11-N15  110.0

## O=C(/C=N\O)[C@@H](OC(F)F)[C@@H]1CCCN1

bond     length (Å)
O1=C2    1.208
C2-C3    1.503
C3=N4    1.274
N4-O5    1.403
C2-C6    1.528
C6-O7    1.422
O7-C8    1.361
C8-F9    1.335
C8-F10   1.361
C6-C11   1.526
C11-C12  1.544
C12-C13  1.539
C13-C14  1.523
C14-N15  1.461
N15-C11  1.465

angle       value (degrees)
O1-C2-C3    117.7
O1-C2-C6    122.0
C3-C2-C6    120.2
C2-C3-N4    127.3
C3-N4-O5    111.5
C2-C6-O7    109.8
C2-C6-C11   110.2
O7-C6-C11   106.0
C6-O7-C8    115.3
O7-C8-F9    106.6
O7-C8-F10   110.1
F9-C8-F10   107.3
C6-C11-C12  116.2
C6-C11-N15  110.0